Isomers of C3H9N3 (computed, gas phase, 298.15 K, ±0.7 kJ/mol):

isomer,relative enthalpy (kJ/mol)
N/C=N\CCN,6
N/C=N/CCN,0